## Calculated bonds broken and formed (isolated molecules, 298.15 K, bond dissociation enthalpies in kcal/mol, from a machine-learned potential, ±0.4 kcal/mol)

C=CN1CC1 + S (hydrogen sulfide) → SN1CC1 + C=C (ethylene): ΔH 13.7 kcal/mol
  broken: N-C in C=CN1CC1 90.5, S-H in S (hydrogen sulfide) 90.9
  formed: N-S in SN1CC1 57.2, C-H in C=C (ethylene) 110.5